Geometry, computed (gas phase, Å, at the energy minimum):

CC(C)[C@@H]1CC[C@H](Cl)CC[C@@H]2N[C@@H]21, C11H20ClN

Rotational constants (GHz): 1.125, 0.452, 0.371

33
C11H20ClN
C 2.1225 -1.9232 -1.0365
C 1.6131 -0.6874 -0.2981
C 2.7914 0.2503 -0.0457
C 0.4933 -0.0084 -1.1121
C 0.2610 1.4787 -0.8019
C -0.1938 1.8689 0.6099
C -1.7010 1.7135 0.8514
Cl -2.3932 3.2515 1.5012
C -2.0864 0.5982 1.8095
C -1.4999 -0.7499 1.4013
C -1.7597 -1.0714 -0.0432
N -0.9497 -2.1313 -0.6470
C -0.8341 -0.7586 -1.1681
H 1.3189 -2.6265 -1.2329
H 2.5751 -1.6285 -1.9865
H 2.8870 -2.4316 -0.4484
H 1.2243 -1.0161 0.6661
H 3.5948 -0.2929 0.4518
H 2.5311 1.1033 0.5790
H 3.1882 0.6325 -0.9891
H 0.8625 -0.0182 -2.1461
H 1.1859 2.0122 -1.0196
H -0.4746 1.8665 -1.5136
H 0.0632 2.9155 0.7609
H 0.3568 1.3067 1.3672
H -2.2113 1.5826 -0.1002
H -1.7428 0.8624 2.8106
H -3.1751 0.5400 1.8520
H -0.4302 -0.7721 1.5911
H -1.9394 -1.5330 2.0222
H -2.8129 -1.0583 -0.3118
H -1.5076 -2.7005 -1.2713
H -1.3570 -0.5747 -2.1022

CC(C)[C@@H]1CC[C@H](Cl)CC[C@H]2N[C@@H]21, C11H20ClN

Rotational constants (GHz): 1.116, 0.485, 0.399

33
C11H20ClN
C -2.5004 1.8040 -0.9504
C -1.6186 0.6037 -1.2884
C -1.5253 0.4618 -2.8046
C -0.2439 0.7497 -0.6250
C 0.7823 -0.2693 -1.1416
C 2.1374 -0.2993 -0.4146
C 2.4094 -1.2406 0.7764
Cl 1.8635 -2.9186 0.3956
C 1.9725 -0.8452 2.1902
C 0.5174 -1.0925 2.5961
C -0.4216 -0.6848 1.4995
N -1.4619 0.3298 1.7318
C -0.2900 0.6485 0.8917
H -2.1012 2.6991 -1.4318
H -3.5163 1.6563 -1.3171
H -2.5466 1.9989 0.1199
H -2.0903 -0.3084 -0.9010
H -0.9770 1.3047 -3.2313
H -1.0256 -0.4559 -3.1081
H -2.5230 0.4600 -3.2436
H 0.1207 1.7520 -0.8793
H 0.3469 -1.2707 -1.1277
H 0.9925 -0.0477 -2.1883
H 2.4077 0.7080 -0.0806
H 2.8833 -0.5769 -1.1605
H 3.4927 -1.3380 0.8155
H 2.2026 0.2194 2.2869
H 2.6253 -1.3676 2.8912
H 0.2985 -0.5116 3.4928
H 0.3744 -2.1441 2.8436
H -0.6909 -1.4752 0.8084
H -2.2617 0.1115 1.1477
H 0.3674 1.3391 1.4065

CC(C)[C@@H]1CC[C@@H](Cl)N1[C@H](OC(N)=O)[C@@]1(C(F)(F)F)CCCS1, C14H22ClF3N2O2S

Rotational constants (GHz): 0.288, 0.208, 0.187

45
C14H22ClF3N2O2S
C 1.5005 2.9784 0.3900
C 1.8489 1.6596 1.0682
C 3.1889 1.7398 1.7901
C 1.8528 0.4724 0.1015
C 2.7379 0.6556 -1.1465
C 1.7519 0.7870 -2.3078
C 0.5948 -0.0657 -1.8380
Cl 1.0300 -1.8549 -2.2293
N 0.5078 0.2258 -0.4686
C -0.4728 -0.3259 0.4004
O -0.2962 -1.7454 0.5819
C 0.2916 -2.1300 1.7380
N 0.3455 -3.4878 1.7859
O 0.6856 -1.3845 2.6010
C -1.9543 -0.1529 -0.0126
C -2.2802 1.3216 -0.2509
F -3.5819 1.5075 -0.4790
F -1.6441 1.8231 -1.3219
F -1.9368 2.0762 0.7978
C -2.3978 -1.0093 -1.2200
C -3.7528 -1.6389 -0.9135
C -3.6809 -2.1024 0.5298
S -2.9599 -0.7048 1.4263
H 2.2746 3.2751 -0.3202
H 0.5524 2.9158 -0.1414
H 1.4197 3.7720 1.1324
H 1.0893 1.4541 1.8272
H 3.4071 0.8084 2.3127
H 3.1807 2.5452 2.5234
H 4.0033 1.9379 1.0909
H 2.1790 -0.4088 0.6604
H 3.3612 -0.2237 -1.2932
H 3.3911 1.5203 -1.0619
H 2.1511 0.4573 -3.2617
H 1.3902 1.8121 -2.4013
H -0.3376 0.0657 -2.3684
H -0.3374 0.1384 1.3729
H 0.9454 -3.8751 2.4895
H 0.2475 -3.9880 0.9220
H -1.6561 -1.7906 -1.3746
H -2.4394 -0.4030 -2.1241
H -4.5465 -0.9006 -1.0187
H -3.9592 -2.4679 -1.5910
H -4.6561 -2.3135 0.9619
H -3.0387 -2.9754 0.6404